## Enthalpies of homolysis (calculated, gas phase, 298.15 K, some bonds left out, ±0.02 eV)

### O=C(CC1CO1)C(O)c1ccc([N+](=O)[O-])cc1

bond  radicals formed                                                 enthalpy of homolysis (eV)
C-C   O=[C]CC1CO1 + O=[N+]([O-])c1ccc([CH]O)cc1                       3.000
C-H   O=C(CC1CO1)[C](O)c1ccc([N+](=O)[O-])cc1 + hydrogen atom, [H]    3.274
C-O   O=C([CH]c1ccc([N+](=O)[O-])cc1)CC1CO1 + hydroxyl radical, [OH]  3.514
C-C   O=C([CH]O)CC1CO1 + O=[N+]([O-])c1cc[c]cc1                       3.708
C-C   O=[C]C(O)c1ccc([N+](=O)[O-])cc1 + [CH2]C1CO1                    3.716
C-C   [CH2]C(=O)C(O)c1ccc([N+](=O)[O-])cc1 + [CH]1CO1                 3.936
C-H   O=C([CH]C1CO1)C(O)c1ccc([N+](=O)[O-])cc1 + hydrogen atom, [H]   3.961
C-H   O=C(C[C]1CO1)C(O)c1ccc([N+](=O)[O-])cc1 + hydrogen atom, [H]    4.498
C-H   O=C(CC1[CH]O1)C(O)c1ccc([N+](=O)[O-])cc1 + hydrogen atom, [H]   4.530
O-H   [O]C(C(=O)CC1CO1)c1ccc([N+](=O)[O-])cc1 + hydrogen atom, [H]    4.695
C-H   O=C(CC1CO1)C(O)c1[c]cc([N+](=O)[O-])cc1 + hydrogen atom, [H]    4.950
C-H   O=C(CC1CO1)C(O)c1c[c]c([N+](=O)[O-])cc1 + hydrogen atom, [H]    5.007

### CC(=O)c1cccc(C(=O)CN)c1

bond  radicals formed                                    enthalpy of homolysis (eV)
C-H   CC(=O)c1cccc(C(=O)[CH]N)c1 + hydrogen atom, [H]    3.250
C-C   CC(=O)c1cccc([C]=O)c1 + [CH2]N                     3.375
C-N   [CH2]C(=O)c1cccc(C(C)=O)c1 + amino radical, [NH2]  3.496
C-C   methyl radical, [CH3] + NCC(=O)c1cccc([C]=O)c1     3.710
C-H   [CH2]C(=O)c1cccc(C(=O)CN)c1 + hydrogen atom, [H]   4.185
C-C   CC(=O)c1c[c]ccc1 + NC[C]=O                         4.230
C-C   acetyl radical, C[C]=O + NCC(=O)c1c[c]ccc1         4.242
N-H   CC(=O)c1cccc(C(=O)C[NH])c1 + hydrogen atom, [H]    4.354
C-H   CC(=O)c1cc[c]c(C(=O)CN)c1 + hydrogen atom, [H]     4.847
C-H   CC(=O)c1[c]c(C(=O)CN)ccc1 + hydrogen atom, [H]     4.850
C-H   CC(=O)c1[c]ccc(C(=O)CN)c1 + hydrogen atom, [H]     4.860
C-H   CC(=O)c1c[c]cc(C(=O)CN)c1 + hydrogen atom, [H]     4.900

### CC(=O)NCNCC1CC1

bond  radicals formed                           enthalpy of homolysis (eV)
C-N   [CH2]NC(C)=O + [NH]CC1CC1                 3.428
C-N   CC(=O)NC[NH] + [CH2]C1CC1                 3.519
C-C   methyl radical, [CH3] + O=[C]NCNCC1CC1    3.818
C-H   CC(=O)N[CH]NCC1CC1 + hydrogen atom, [H]   3.912
C-H   CC(=O)NCN[CH]C1CC1 + hydrogen atom, [H]   3.922
C-N   CC([NH])=O + [CH2]NCC1CC1                 3.923
N-H   CC(=O)NC[N]CC1CC1 + hydrogen atom, [H]    4.150
C-N   acetyl radical, C[C]=O + [NH]CNCC1CC1     4.232
C-H   [CH2]C(=O)NCNCC1CC1 + hydrogen atom, [H]  4.263
C-H   CC(=O)NCNC[C]1CC1 + hydrogen atom, [H]    4.623
N-H   CC(=O)[N]CNCC1CC1 + hydrogen atom, [H]    4.677
C-H   CC(=O)NCNCC1[CH]C1 + hydrogen atom, [H]   4.726

### NCc1cccc(NCC(=O)O)c1

bond  radicals formed                                 enthalpy of homolysis (eV)
C-N   [NH]c1cccc(CN)c1 + [CH2]C(=O)O                  2.997
C-N   amino radical, [NH2] + [CH2]c1cccc(NCC(=O)O)c1  3.180
C-H   NCc1cccc(N[CH]C(=O)O)c1 + hydrogen atom, [H]    3.385
C-H   N[CH]c1cccc(NCC(=O)O)c1 + hydrogen atom, [H]    3.492
C-C   [CH2]Nc1cccc(CN)c1 + O=[C]O                     3.632
N-H   NCc1cccc([N]CC(=O)O)c1 + hydrogen atom, [H]     3.961
C-C   [CH2]N + O=C(O)CNc1c[c]ccc1                     4.130
N-H   [NH]Cc1cccc(NCC(=O)O)c1 + hydrogen atom, [H]    4.330
C-N   NCc1c[c]ccc1 + [NH]CC(=O)O                      4.381
C-O   NCc1cccc(NC[C]=O)c1 + hydroxyl radical, [OH]    4.795
O-H   NCc1cccc(NCC([O])=O)c1 + hydrogen atom, [H]     4.847
C-H   NCc1c[c]cc(NCC(=O)O)c1 + hydrogen atom, [H]     4.873
C-H   NCc1[c]c(NCC(=O)O)ccc1 + hydrogen atom, [H]     4.890
C-H   NCc1cc[c]c(NCC(=O)O)c1 + hydrogen atom, [H]     4.904
C-H   NCc1[c]ccc(NCC(=O)O)c1 + hydrogen atom, [H]     4.930

### CC(CO)CC#N

bond  radicals formed                         enthalpy of homolysis (eV)
C-C   C[CH]CO + [CH2]C#N                      3.637
C-C   C[CH]CC#N + [CH2]O                      3.808
C-C   methyl radical, [CH3] + N#CC[CH]CO      3.977
C-H   CC([CH]C#N)CO + hydrogen atom, [H]      4.074
C-O   [CH2]C(C)CC#N + hydroxyl radical, [OH]  4.145
C-H   CC([CH]O)CC#N + hydrogen atom, [H]      4.147
C-H   C[C](CO)CC#N + hydrogen atom, [H]       4.310
C-H   [CH2]C(CO)CC#N + hydrogen atom, [H]     4.439
O-H   CC(C[O])CC#N + hydrogen atom, [H]       4.581
C-C   [CH2]C(C)CO + [C]#N                     5.318

### C=NOC(=O)CCC(=O)O

bond  radicals formed                            enthalpy of homolysis (eV)
N-O   C=[N] + [O]C(=O)CCC(=O)O                   2.193
C-O   C=N[O] + O=[C]CCC(=O)O                     3.159
C-C   [CH2]C(=O)ON=C + [CH2]C(=O)O               3.623
C-C   C=NO[C]=O + [CH2]CC(=O)O                   4.000
C-C   [CH2]CC(=O)ON=C + O=[C]O                   4.069
C-H   C=NOC(=O)[CH]CC(=O)O + hydrogen atom, [H]  4.145
C-H   C=NOC(=O)C[CH]C(=O)O + hydrogen atom, [H]  4.146
C-H   [CH]=NOC(=O)CCC(=O)O + hydrogen atom, [H]  4.544
C-O   C=NOC(=O)CC[C]=O + hydroxyl radical, [OH]  4.782
O-H   C=NOC(=O)CCC([O])=O + hydrogen atom, [H]   4.791